## Bond dissociation enthalpy by substituent, computed (isolated molecules, 298.15 K, from a machine-learned potential, ±2 kJ/mol)

substituent: molecule, product, bond dissociation enthalpy (kJ/mol)
carboxy: Nc1ccc2cccc(C(=O)O)c2c1, Nc1ccc2[c]ccc(C(=O)O)c2c1 + [H], 472
methoxycarbonyl: COC(=O)c1cccc2ccc(N)cc12, COC(=O)c1cc[c]c2ccc(N)cc12 + [H], 472
formyl: Nc1ccc2cccc(C=O)c2c1, Nc1ccc2[c]ccc(C=O)c2c1 + [H], 472
acetyl: CC(=O)c1cccc2ccc(N)cc12, CC(=O)c1cc[c]c2ccc(N)cc12 + [H], 472
H: Nc1ccc2ccccc2c1, Nc1ccc2[c]cccc2c1 + [H], 472
carbamoyl: NC(=O)c1cccc2ccc(N)cc12, NC(=O)c1cc[c]c2ccc(N)cc12 + [H], 472
hydroxymethyl: Nc1ccc2cccc(CO)c2c1, Nc1ccc2[c]ccc(CO)c2c1 + [H], 472
methylthio: CSc1cccc2ccc(N)cc12, CSc1cc[c]c2ccc(N)cc12 + [H], 473
methylsulfonyl: CS(=O)(=O)c1cccc2ccc(N)cc12, CS(=O)(=O)c1cc[c]c2ccc(N)cc12 + [H], 473
phenyl: Nc1ccc2cccc(-c3ccccc3)c2c1, Nc1ccc2[c]ccc(-c3ccccc3)c2c1 + [H], 473
benzyl: Nc1ccc2cccc(Cc3ccccc3)c2c1, Nc1ccc2[c]ccc(Cc3ccccc3)c2c1 + [H], 473
cyclopropyl: Nc1ccc2cccc(C3CC3)c2c1, Nc1ccc2[c]ccc(C3CC3)c2c1 + [H], 473
aminomethyl: NCc1cccc2ccc(N)cc12, NCc1cc[c]c2ccc(N)cc12 + [H], 473
acetamido: CC(=O)Nc1cccc2ccc(N)cc12, CC(=O)Nc1cc[c]c2ccc(N)cc12 + [H], 473
ethyl: CCc1cccc2ccc(N)cc12, CCc1cc[c]c2ccc(N)cc12 + [H], 473
tert-butyl: CC(C)(C)c1cccc2ccc(N)cc12, CC(C)(C)c1cc[c]c2ccc(N)cc12 + [H], 473
vinyl: C=Cc1cccc2ccc(N)cc12, C=Cc1cc[c]c2ccc(N)cc12 + [H], 473
isopropyl: CC(C)c1cccc2ccc(N)cc12, CC(C)c1cc[c]c2ccc(N)cc12 + [H], 473
ethynyl: C#Cc1cccc2ccc(N)cc12, C#Cc1cc[c]c2ccc(N)cc12 + [H], 473
methyl: Cc1cccc2ccc(N)cc12, Cc1cc[c]c2ccc(N)cc12 + [H], 473
trifluoromethyl: Nc1ccc2cccc(C(F)(F)F)c2c1, Nc1ccc2[c]ccc(C(F)(F)F)c2c1 + [H], 473
cyano: N#Cc1cccc2ccc(N)cc12, N#Cc1cc[c]c2ccc(N)cc12 + [H], 473
mercapto: Nc1ccc2cccc(S)c2c1, Nc1ccc2[c]ccc(S)c2c1 + [H], 473
nitro: Nc1ccc2cccc([N+](=O)[O-])c2c1, Nc1ccc2[c]ccc([N+](=O)[O-])c2c1 + [H], 474
dimethylamino: CN(C)c1cccc2ccc(N)cc12, CN(C)c1cc[c]c2ccc(N)cc12 + [H], 474
bromo: Nc1ccc2cccc(Br)c2c1, Nc1ccc2[c]ccc(Br)c2c1 + [H], 474
chloro: Nc1ccc2cccc(Cl)c2c1, Nc1ccc2[c]ccc(Cl)c2c1 + [H], 475
acetoxy: CC(=O)Oc1cccc2ccc(N)cc12, CC(=O)Oc1cc[c]c2ccc(N)cc12 + [H], 475
amino: Nc1ccc2cccc(N)c2c1, Nc1ccc2[c]ccc(N)c2c1 + [H], 476
methoxy: COc1cccc2ccc(N)cc12, COc1cc[c]c2ccc(N)cc12 + [H], 476
hydroxy: Nc1ccc2cccc(O)c2c1, Nc1ccc2[c]ccc(O)c2c1 + [H], 476
fluoro: Nc1ccc2cccc(F)c2c1, Nc1ccc2[c]ccc(F)c2c1 + [H], 476

cyclobutyl: FC(F)(F)Oc1ccc(C2CCC2)cc1, FC(F)(F)Oc1[c]cc(C2CCC2)cc1 + [H], 476
H: FC(F)(F)Oc1ccccc1, FC(F)(F)Oc1[c]cccc1 + [H], 477
ethynyl: C#Cc1ccc(OC(F)(F)F)cc1, C#Cc1c[c]c(OC(F)(F)F)cc1 + [H], 478
isopropyl: CC(C)c1ccc(OC(F)(F)F)cc1, CC(C)c1c[c]c(OC(F)(F)F)cc1 + [H], 478
4-aminophenyl: Nc1ccc(-c2ccc(OC(F)(F)F)cc2)cc1, Nc1ccc(-c2c[c]c(OC(F)(F)F)cc2)cc1 + [H], 478
phenoxy: FC(F)(F)Oc1ccc(Oc2ccccc2)cc1, FC(F)(F)Oc1[c]cc(Oc2ccccc2)cc1 + [H], 480

trimethylsilyl: C[Si](C)(C)CC(=O)NCC1CO1, C[Si](C)(C)CC([NH])=O + [CH2]C1CO1, 392
H: CC(=O)NCC1CO1, CC([NH])=O + [CH2]C1CO1, 394
chloromethyl: O=C(CCCl)NCC1CO1, [NH]C(=O)CCCl + [CH2]C1CO1, 397
methoxymethyl: COCCC(=O)NCC1CO1, COCCC([NH])=O + [CH2]C1CO1, 399
4-methylphenyl: Cc1ccc(CC(=O)NCC2CO2)cc1, Cc1ccc(CC([NH])=O)cc1 + [CH2]C1CO1, 400
4-methoxyphenyl: COc1ccc(CC(=O)NCC2CO2)cc1, COc1ccc(CC([NH])=O)cc1 + [CH2]C1CO1, 400
methylthio: CSCC(=O)NCC1CO1, CSCC([NH])=O + [CH2]C1CO1, 402